**Isomers of C17H30FN2O2PS, computed (gas phase, 298.15 K, from a machine-learned potential, ±0.3 kcal/mol)**

isomer                                            enthalpy above the lowest of these (kcal/mol)
COCc1sc(N(O)CN[C@@H]2CCC[C@H]2C(C)C)c(F)c1P(C)C   0.0
COCc1sc(N(O)CN[C@@H]2CCC[C@@H]2C(C)C)c(F)c1P(C)C  2.5